**Calculated conformers (isolated molecules, atoms numbered as in the SMILES, hydrogens last, ±0.1 kcal/mol)**

O=C(c1cnno1)[C@H]1CC[C@H]2C[C@H](OC(F)(F)F)C[C@@H]2C1

| conformer | shape | relative energy (kcal/mol) |
| --- | --- | --- |
| 1 | O1-C2-C3-C4 -7°; O1-C2-C8-C9 -14°; C12-C13-O14-C15 95°; C13-O14-C15-F16 -177°; C2 on C8 axial; C12 on C11 equatorial; C19 on C20 equatorial | 0.00 |
| 2 | O1-C2-C3-C4 -8°; O1-C2-C8-C9 -13°; C12-C13-O14-C15 155°; C13-O14-C15-F16 55°; C2 on C8 axial; C12 on C11 equatorial; C19 on C20 equatorial | 0.05 |
| 3 | O1-C2-C3-C4 169°; O1-C2-C8-C9 -16°; C12-C13-O14-C15 155°; C13-O14-C15-F16 56°; C2 on C8 axial; C12 on C11 equatorial; C19 on C20 equatorial | 2.04 |
| 4 | O1-C2-C3-C4 4°; O1-C2-C8-C9 -101°; C12-C13-O14-C15 156°; C13-O14-C15-F16 177° | 4.75 |

O=C(c1cnno1)[C@H]1CC[C@H]2C[C@@H](OC(F)(F)F)C[C@H]2C1

| conformer | shape | relative energy (kcal/mol) |
| --- | --- | --- |
| 1 | O1-C2-C3-C4 -17°; O1-C2-C8-C9 -2°; C12-C13-O14-C15 -157°; C13-O14-C15-F16 -57°; C2 on C8 axial; C12 on C11 equatorial; C19 on C20 axial | 0.00 |
| 2 | O1-C2-C3-C4 -14°; O1-C2-C8-C9 -5°; C12-C13-O14-C15 -95°; C13-O14-C15-F16 55°; C2 on C8 axial; C12 on C11 equatorial; C19 on C20 axial | 0.14 |
| 3 | O1-C2-C3-C4 -3°; O1-C2-C8-C9 -20°; C12-C13-O14-C15 -154°; C13-O14-C15-F16 -177° | 1.13 |
| 4 | O1-C2-C3-C4 10°; O1-C2-C8-C9 -117°; C12-C13-O14-C15 -88°; C13-O14-C15-F16 -65°; C2 on C8 axial; C12 on C11 equatorial; C19 on C20 axial | 1.27 |
| 5 | O1-C2-C3-C4 11°; O1-C2-C8-C9 -118°; C12-C13-O14-C15 -157°; C13-O14-C15-F16 62°; C2 on C8 axial; C12 on C11 equatorial; C19 on C20 axial | 1.42 |

CO[C@H]1CCN[C@H]1[P@@](C)CC(F)(F)F

| conformer | shape | relative energy (kcal/mol) |
| --- | --- | --- |
| 1 | C1-O2-C3-C4 79°; N6-C7-P8-C9 178°; C7-P8-C10-C11 170°; P8-C10-C11-F12 58° | 0.00 |
| 2 | C1-O2-C3-C4 80°; N6-C7-P8-C9 -64°; C7-P8-C10-C11 171°; P8-C10-C11-F12 177° | 0.17 |
| 3 | C1-O2-C3-C4 79°; N6-C7-P8-C9 175°; C7-P8-C10-C11 -76°; P8-C10-C11-F12 -68° | 0.66 |
| 4 | C1-O2-C3-C4 83°; N6-C7-P8-C9 -169°; C7-P8-C10-C11 173°; P8-C10-C11-F12 -61° | 1.18 |